# Enthalpies of isomers of C4H9BO3S (calculated, gas phase, 298.15 K, machine-learned potential, ±0.4 kcal/mol)

isomer: enthalpy above the lowest of these (kcal/mol)
- CS(=O)(=O)CB[C@H]1CO1: 120.8
- COC(=O)CB[S@](C)=O: 99.3
- OB(O)CSC[C@H]1CO1: 31.6
- C=C[C@H](B(O)O)[S@@](C)=O: 27.7
- OB(O)[C@H]1CCSCO1: 11.3
- CC(=O)CSCB(O)O: 3.3
- CSCC(=O)CB(O)O: 0.0